Isomers of C19H19N5 (computed, gas phase, 298.15 K, machine-learned potential, ±0.015 eV)

| isomer | ΔH relative to the lowest isomer listed (eV) |
| --- | --- |
| Cc1cc2c(/C=N/[C@@H]3CC[C@@H]3/C=N/c3cc[nH]c3)nccc2cn1 | 0.000 |
| Cc1cc2c(/C=N/[C@@H]3CC[C@H]3/C=N/c3cc[nH]c3)nccc2cn1 | 0.013 |
| Cc1cc2c(/C=N\[C@@H]3CC[C@@H]3/C=N/c3cc[nH]c3)nccc2cn1 | 0.235 |
| Cc1cc2c(/C=N\[C@@H]3CC[C@@H]3/C=N\c3cc[nH]c3)nccc2cn1 | 0.289 |